Calculated reaction energies (gas phase, 298.15 K, machine-learned potential, ±0.03 eV)

| reaction | heat of reaction (eV) |
| --- | --- |
| COCNC(=O)COOC + methane, C = CCOOC + COCNC=O | 0.454 |